## Computed electron affinities of radicals (isolated molecules, 298.15 K, ±0.5 kcal/mol)

radical        anion           electron affinity (kcal/mol)
CC(C)CC#CC[S]  CC(C)CC#CC[S-]  52.1